Computed enthalpies of isomers (isolated molecules, 298.15 K, ±0.01 eV)

C14H23N5O:

isomer: ΔH relative to the lowest isomer listed (eV)
C=C[C@H]1CCNC[C@]1(C#N)NC(=O)N[C@@H]1CCCNC1: 0.293
C=C[C@H]1CCNC[C@]1(C#N)NC(=O)N[C@H]1CCCNC1: 0.000
C=C[C@H]1CCNC[C@@]1(C#N)NC(=O)N[C@@H]1CCCNC1: 0.137
C=C[C@H]1CCNC[C@@]1(C#N)NC(=O)N[C@H]1CCCNC1: 0.092

C10H18O2:

CC(=O)[C@H]1CO[C@@H](C(C)(C)C)C1: 0.005
CC(=O)[C@H]1CO[C@H](C(C)(C)C)C1: 0.000

C11H14O:

CC(C)[C@H]1O[C@H]1c1ccccc1: 0.024
CC(C)[C@H]1O[C@@H]1c1ccccc1: 0.000